## Deprotonation enthalpies of O=[N+]([O-])c1cccc(NCO)c1, computed (gas phase, 298.15 K, ±2 kJ/mol)

| ion formed | atom | deprotonation enthalpy (kJ/mol) |
| --- | --- | --- |
| O=[N+]([O-])c1cccc([N-]CO)c1 | N | 1452.2 |
| O=[N+]([O-])c1cccc(NC[O-])c1 | O | 1484.3 |